Distorted molecules: calculated positions (pm) and forces (nN, ±0.014); atoms in the order of the SMILES, hydrogens last

# C[S@@](=O)[C@H](Cl)CCB(O)O

Energy above the relaxed shape: 167 zJ

atom x y z Fx Fy Fz
C1 -193.6 -46.1 178.4 -1.573 0.566 -2.872
S2 -19.1 -74.5 189.4 1.476 -3.903 -3.530
O3 9.6 -198.0 90.7 -0.873 4.026 3.276
C4 49.5 77.9 100.6 -3.259 -2.322 1.764
Cl5 37.0 204.8 222.0 0.364 0.304 -0.098
C6 -20.0 112.2 -26.4 0.455 4.009 0.231
C7 -19.5 15.6 -138.2 0.716 -3.465 -1.125
B8 127.1 -42.5 -172.4 -1.415 5.071 -4.618
O9 179.4 -142.7 -113.0 1.101 -6.274 5.727
O10 201.4 21.3 -279.0 -6.268 0.814 3.029
H11 -243.9 -127.3 230.7 0.244 0.087 0.005
H12 -228.1 -46.2 67.4 1.087 0.095 3.096
H13 -215.4 49.9 227.5 0.025 -0.478 -0.329
H14 145.9 39.1 91.3 3.059 0.143 -0.462
H15 -120.1 146.1 0.8 -0.070 0.116 -0.211
H16 35.2 203.4 -61.5 -0.886 -0.707 0.409
H17 -55.7 64.5 -227.7 -0.473 0.223 -0.193
H18 -84.2 -73.1 -115.4 0.687 1.208 -0.435
H19 128.4 -188.2 -32.4 1.306 2.538 -3.262
H20 284.3 -15.8 -286.0 4.298 -2.048 -0.405

# CO/C=C/C=C/C1CC1

Energy above the relaxed shape: 44 zJ

atom x y z Fx Fy Fz
C1 -16.9 -372.5 -181.6 -0.859 3.888 2.380
O2 107.8 -326.7 -133.6 0.778 0.839 0.058
C3 112.3 -198.6 -85.0 1.423 -2.592 -0.269
C4 10.2 -115.8 -71.5 0.135 2.803 0.737
C5 32.6 20.3 -16.4 -2.081 -0.768 0.140
C6 -69.6 108.4 1.7 1.833 -0.235 -0.823
C7 -49.1 245.3 56.7 -0.392 -2.275 1.452
C8 -76.0 263.3 205.1 -1.602 0.860 0.418
C9 60.1 274.7 153.5 3.555 2.088 -0.622
H10 -1.0 -467.6 -217.3 0.319 -3.219 -1.199
H11 -54.9 -305.5 -258.3 -0.018 -0.038 -0.455
H12 -88.7 -370.0 -98.0 0.083 -0.491 -0.500
H13 214.4 -176.1 -53.1 -0.676 0.126 -0.200
H14 -88.5 -142.4 -103.5 -0.512 -0.044 -0.074
H15 133.6 43.5 18.4 -0.478 0.084 -0.385
H16 -170.7 82.7 -32.3 0.639 0.067 0.255
H17 -80.2 325.2 -4.1 -0.580 1.345 -1.076
H18 -102.3 176.6 262.8 0.009 -0.415 -0.026
H19 -126.6 353.3 236.1 -0.081 0.148 0.041
H20 130.6 196.1 178.1 -0.170 0.088 -0.117
H21 110.0 376.5 146.6 -1.325 -2.254 0.265

# C#CCc1cccnc1-c1ccncc1

Energy above the relaxed shape: 27 zJ

atom x y z Fx Fy Fz
C1 323.5 79.1 172.5 -6.803 1.472 -1.137
C2 207.3 105.0 153.5 0.053 -0.011 0.007
C3 65.7 134.2 130.9 0.009 -0.006 0.030
C4 -20.5 9.8 131.9 0.009 -0.015 0.041
C5 -58.4 -44.3 254.6 -0.003 0.014 -0.052
C6 -142.6 -154.0 258.7 0.006 -0.003 0.055
C7 -188.7 -205.4 138.2 -0.003 0.003 -0.067
N8 -153.5 -156.1 19.7 -0.023 -0.040 0.052
C9 -68.9 -52.1 15.9 -0.007 -0.005 -0.017
C10 -33.5 -6.9 -121.0 0.060 0.024 -0.008
C11 -132.2 0.9 -218.9 -0.040 -0.010 0.002
C12 -97.3 41.7 -346.9 0.006 -0.025 0.012
N13 27.3 72.9 -383.8 -0.016 0.010 0.000
C14 121.5 63.2 -289.9 -0.002 -0.025 0.043
C15 96.9 24.6 -158.5 -0.012 0.022 -0.021
H16 417.6 58.6 188.4 6.734 -1.468 1.122
H17 31.0 200.9 210.1 0.009 0.005 -0.009
H18 54.5 187.9 36.9 -0.005 0.009 -0.012
H19 -22.1 0.8 346.0 0.000 0.013 0.013
H20 -173.3 -197.8 352.6 0.000 -0.001 -0.019
H21 -256.8 -289.5 136.2 0.014 0.011 0.005
H22 -234.2 -25.4 -195.0 0.010 0.011 -0.016
H23 -172.9 49.2 -423.9 -0.007 0.007 -0.010
H24 222.4 87.0 -321.1 0.026 0.010 -0.005
H25 179.1 17.3 -88.5 -0.017 -0.005 -0.006

# O=[N+]([O-])[C@@H]1CCCO1

Energy above the relaxed shape: 451 zJ

atom x y z Fx Fy Fz
O1 -58.7 247.2 -143.2 -1.195 5.620 1.999
N2 -62.2 131.8 -124.8 2.882 -7.616 -8.185
O3 -16.8 53.6 -221.5 -2.253 1.793 4.980
C4 -98.1 61.9 3.6 -2.359 -1.196 -0.643
C5 27.8 65.6 78.3 0.900 -3.511 7.975
C6 96.8 -59.5 24.3 4.947 -0.472 12.357
C7 -4.6 -153.1 9.4 -8.722 -3.151 -5.347
O8 -134.8 -71.9 -21.9 2.366 2.710 2.761
H9 -178.3 113.3 53.6 -0.640 0.776 -0.541
H10 86.7 154.2 78.6 0.322 1.195 -0.532
H11 3.4 42.1 200.0 0.643 1.227 -5.272
H12 175.0 -116.2 112.5 -3.321 3.075 -2.992
H13 168.6 -40.4 -40.5 3.696 1.072 -6.428
H14 -36.4 -225.7 83.6 0.809 0.651 0.634
H15 -14.1 -194.8 -88.3 1.921 -2.172 -0.763